Reaction energies (calculated, isolated molecules, 298.15 K, from a machine-learned potential, ±3 kJ/mol)

| reaction | type | ΔH (kJ/mol) | Gibbs energy of reaction (kJ/mol) | log10 K |
| --- | --- | --- | --- | --- |
| CCOC(=O)C(O)SC + methane, C → ethane, CC + COC(=O)C(O)SC | exchange of groups with methane | 24.8 | 20.0 | -3.5 |
| CSCNCC(=O)O + chlorine, ClCl → O=C(O)CNCSCCl + hydrogen chloride, Cl | chlorination of a saturated carbon | -101.1 | -98.8 | 17.3 |
| CC(O)C(O)C(N)=O → CC(O)C(=O)C(N)=O + hydrogen, [H][H] | loss of hydrogen from the alcohol | 83.8 | 44.1 | -7.7 |
| CC1CCSC1 + chlorine, ClCl → CC1CSCC1Cl + hydrogen chloride, Cl | chlorination of a saturated carbon | -129.4 | -127.1 | 22.3 |
| CC(C)(N)C1CCCN1 + methane, C → CC(C)N + CC1CCCN1 | exchange of groups with methane | 27.7 | 15.1 | -2.6 |
| 3-dihydroxyborylpyridine, OB(O)c1cccnc1 + nitric acid, O[N+](=O)[O-] → O=[N+]([O-])c1ncccc1B(O)O + water, O | nitration of the aromatic ring with nitric acid | -123.3 | -115.7 | 20.3 |
| CCCOC(C)=S + chlorine, ClCl → CC(=S)OCCCCl + hydrogen chloride, Cl | chlorination of a saturated carbon | -119.3 | -115.4 | 20.2 |